Computed vibrations of O=C(/C=C/CO)CC1CCC1, C9H14O2 (gas phase, harmonic)

Harmonic vibrations (cm^-1): 32, 48, 77, 83, 140, 148, 186, 225, 264, 293, 314, 330, 427, 545, 595, 630, 730, 765, 781, 804, 894, 914, 922, 935, 939, 966, 982, 989, 1026, 1048, 1095, 1124, 1138, 1154, 1204, 1216, 1221, 1255, 1258, 1268, 1274, 1288, 1297, 1318, 1357, 1389, 1414, 1420, 1452, 1484, 1491, 1493, 1518, 1691, 1754, 3008, 3010, 3042, 3048, 3050, 3068, 3076, 3078, 3111, 3125, 3137, 3158, 3180, 3840
Zero-point energy: 565 kJ/mol
Entropy at 298.15 K (vibrations below 60 cm^-1 counted as 60): 456.2 J/(mol K)
Rotational constants (GHz): 3.507, 0.381, 0.360